Distorted molecules: calculated positions (Å) and forces (eV/Å, ±0.009); atoms in the order of the SMILES, hydrogens last

# CC(=O)CC=S

Energy above the relaxed shape: 1.764 eV

atom x y z Fx Fy Fz
C1 1.057 -0.502 -1.424 1.971 6.893 -0.511
C2 -0.146 0.010 -0.823 -2.432 -0.971 2.856
O3 -1.181 0.342 -1.370 0.968 0.195 -0.196
C4 -0.109 -0.129 0.723 -1.190 1.572 3.043
C5 -1.268 0.667 1.572 0.673 -4.873 -6.655
S6 -1.308 1.669 2.687 0.688 3.584 4.358
H7 1.384 -1.336 -1.057 1.396 -5.088 2.006
H8 0.969 -0.450 -2.446 0.079 -0.259 -2.382
H9 1.957 0.256 -1.100 -2.076 -1.494 -0.848
H10 0.755 0.276 1.198 1.337 0.531 -0.364
H11 -0.091 -1.131 1.211 -0.417 0.089 -1.195
H12 -2.165 0.399 1.059 -1.001 -0.178 -0.113

# C=C[C@H](S)S/C=C\C(N)=O

Energy above the relaxed shape: 0.360 eV

atom x y z Fx Fy Fz
C1 -2.323 0.297 -2.103 -0.652 -2.252 -5.921
C2 -1.431 1.110 -1.677 1.764 1.949 1.990
C3 -1.442 1.519 -0.245 0.271 0.271 0.220
S4 -1.665 3.308 -0.042 -0.006 0.014 0.031
S5 0.104 1.087 0.633 0.001 0.011 0.020
C6 0.089 -0.626 0.359 -0.011 0.009 -0.003
C7 1.005 -1.504 0.801 -0.003 -0.003 -0.012
C8 2.170 -1.060 1.581 -0.012 0.031 -0.004
N9 3.022 -2.040 1.988 0.025 -0.021 0.014
O10 2.350 0.117 1.858 0.008 -0.005 0.004
H11 -3.117 -0.155 -1.612 -1.129 -0.473 1.293
H12 -2.277 -0.002 -3.252 -0.166 0.590 2.487
H13 -0.636 1.531 -2.281 -0.114 -0.117 -0.099
H14 -2.289 1.074 0.277 0.017 0.013 -0.026
H15 -0.507 3.650 -0.621 0.007 0.003 -0.001
H16 -0.746 -0.986 -0.230 0.010 -0.010 0.009
H17 0.882 -2.553 0.570 -0.002 -0.005 0.002
H18 3.871 -1.762 2.445 -0.010 -0.002 -0.006
H19 2.934 -2.979 1.654 0.001 0.000 0.001

# OC/C=C/CCl

Energy above the relaxed shape: 0.873 eV

atom x y z Fx Fy Fz
O1 -0.964 0.653 -2.365 1.926 0.508 -1.936
C2 0.067 1.042 -1.470 -3.680 1.419 3.170
C3 0.265 -0.029 -0.451 2.099 -1.109 -6.858
C4 0.155 0.037 0.782 -1.682 1.579 7.924
C5 0.363 -1.046 1.801 1.873 -2.575 -2.440
Cl6 -1.093 -1.589 2.647 -0.077 0.228 -0.047
H7 -1.780 0.397 -1.996 -0.889 -0.235 1.302
H8 -0.300 1.951 -0.840 0.637 -1.002 -1.142
H9 0.904 1.369 -2.008 1.109 -0.087 -0.911
H10 0.650 -0.934 -0.901 -0.155 -0.481 -0.024
H11 -0.188 0.964 1.285 0.153 -0.288 -0.565
H12 1.134 -0.828 2.526 -0.174 0.441 0.304
H13 0.817 -1.973 1.214 -1.140 1.600 1.221

# C=C(CO/C=C/C#N)c1ccc(C(F)(F)F)cc1

Energy above the relaxed shape: 0.284 eV

atom x y z Fx Fy Fz
C1 -1.326 2.307 -0.883 0.005 -0.020 -0.004
C2 -0.635 1.180 -1.085 -0.009 -0.004 0.002
C3 -0.816 0.418 -2.373 0.040 -0.028 0.007
O4 -0.827 -0.999 -2.202 0.098 -0.173 -0.046
C5 -1.889 -1.545 -1.599 -1.388 1.996 0.467
C6 -2.991 -0.828 -1.137 1.284 -6.752 0.024
C7 -4.025 -1.677 -0.537 0.577 1.242 -0.411
N8 -4.888 -2.275 -0.046 0.059 -0.129 -0.018
C9 0.361 0.678 -0.115 0.029 -0.008 0.001
C10 1.521 0.029 -0.542 -0.043 0.008 -0.051
C11 2.467 -0.411 0.372 0.064 -0.026 0.011
C12 2.252 -0.222 1.732 -0.006 0.002 0.009
C13 3.282 -0.658 2.731 -0.006 0.029 -0.007
F14 4.091 -1.601 2.242 -0.004 -0.004 0.005
F15 4.060 0.367 3.112 -0.007 -0.016 -0.002
F16 2.719 -1.147 3.841 0.009 -0.005 0.001
C17 1.091 0.403 2.177 0.011 -0.003 -0.021
C18 0.153 0.844 1.258 -0.008 -0.004 0.003
H19 -2.068 2.640 -1.595 -0.012 0.007 -0.012
H20 -1.149 2.931 -0.020 0.002 0.014 0.014
H21 0.022 0.595 -3.043 0.002 0.001 0.005
H22 -1.730 0.739 -2.875 -0.019 -0.010 -0.007
H23 -1.787 -2.618 -1.522 -0.196 0.033 0.091
H24 -3.106 0.156 -1.170 -0.453 3.821 -0.116
H25 1.693 -0.137 -1.597 0.000 0.006 0.026
H26 3.364 -0.907 0.031 -0.030 0.017 0.012
H27 0.915 0.525 3.235 0.002 0.001 0.015
H28 -0.764 1.298 1.606 -0.001 0.004 0.001

# C=C[C@H](N=C=O)SC

Energy above the relaxed shape: 1.074 eV

atom x y z Fx Fy Fz
C1 0.427 -0.022 -2.118 3.937 -0.751 1.792
C2 -0.355 0.714 -1.360 3.211 -1.324 1.550
C3 -0.155 1.139 0.039 0.955 -1.262 0.709
N4 1.182 0.858 0.432 3.464 -0.621 2.894
C5 1.763 0.703 1.536 -6.007 1.612 -8.627
O6 2.299 0.519 2.488 3.703 -1.104 5.661
S7 -1.310 0.391 1.235 -0.758 -0.145 -0.133
C8 -1.059 -1.404 0.962 2.500 2.040 1.215
H9 0.245 -0.332 -3.102 -0.695 -0.197 -1.101
H10 1.493 -0.331 -1.727 -2.249 0.685 -0.692
H11 -1.248 0.924 -1.666 -5.232 1.437 -2.074
H12 -0.287 2.186 0.119 -0.603 1.137 0.146
H13 -1.670 -1.892 1.653 -1.063 -0.751 0.852
H14 -0.002 -1.619 1.199 -0.495 -0.071 -0.089
H15 -1.231 -1.633 -0.025 -0.670 -0.685 -2.104

# Fc1ccc(/C=C\C=C\Cc2ccccc2)cc1

Energy above the relaxed shape: 1.217 eV

atom x y z Fx Fy Fz
F1 -1.211 4.753 -0.400 -0.002 -0.019 0.024
C2 -1.520 3.540 0.089 0.037 0.010 -0.085
C3 -2.060 3.448 1.359 -0.056 -0.076 0.004
C4 -2.376 2.190 1.853 -0.135 -0.219 0.248
C5 -2.147 1.032 1.102 1.682 1.688 -1.895
C6 -2.314 -0.273 1.555 -8.234 2.327 5.533
C7 -1.819 -1.433 1.531 3.471 -3.930 -1.307
C8 -0.570 -1.613 0.816 0.546 -0.920 -0.120
C9 -0.016 -2.813 0.597 0.080 0.103 -0.053
C10 1.280 -3.041 -0.135 -0.007 -0.048 -0.017
C11 1.847 -1.793 -0.749 -0.003 -0.025 0.018
C12 2.732 -0.985 -0.038 0.008 0.029 -0.001
C13 3.199 0.208 -0.581 0.004 -0.022 0.008
C14 2.786 0.607 -1.847 -0.007 0.032 -0.034
C15 1.907 -0.195 -2.568 0.017 0.005 0.027
C16 1.442 -1.385 -2.020 -0.023 0.008 -0.021
C17 -1.627 1.174 -0.189 0.123 0.708 -0.298
C18 -1.304 2.426 -0.700 -0.053 -0.035 -0.138
H19 -2.225 4.345 1.938 -0.009 -0.036 -0.001
H20 -2.798 2.101 2.846 0.020 -0.028 -0.005
H21 -3.369 -0.286 2.316 2.702 0.124 -1.963
H22 -2.227 -2.316 2.011 -0.217 0.333 0.036
H23 -0.057 -0.728 0.463 -0.016 0.006 0.007
H24 -0.524 -3.703 0.959 0.010 0.004 0.005
H25 1.111 -3.790 -0.913 0.014 0.001 -0.011
H26 2.006 -3.482 0.553 0.013 0.003 0.003
H27 3.050 -1.287 0.951 0.000 -0.008 0.004
H28 3.884 0.825 -0.016 0.000 0.001 0.000
H29 3.148 1.533 -2.270 -0.005 -0.018 0.009
H30 1.586 0.105 -3.556 -0.002 -0.002 -0.007
H31 0.752 -2.004 -2.580 0.008 0.000 0.005
H32 -1.489 0.302 -0.811 0.038 -0.017 0.017
H33 -0.901 2.542 -1.695 -0.002 0.018 0.007